Calculated reaction enthalpies from bond strengths (isolated molecules, 298.15 K, bond dissociation enthalpies in kcal/mol, machine-learned potential, ±0.5 kcal/mol)

CC(=O)NCOCO + [H][H] (hydrogen) → O (water) + COCNC(C)=O
Broken: O-C in CC(=O)NCOCO 102.5, H-H in [H][H] (hydrogen) 104.1
Formed: O-H in O (water) 118.6, C-H in COCNC(C)=O 98.1
ΔH = 206.6 - 216.7 = -10.1 kcal/mol